Bond dissociation enthalpies of COCC(C)CC(C)=O, computed (gas phase, 298.15 K, ±0.02 eV)

bond: radicals formed; bond dissociation enthalpy (eV)
- C-O: [CH3] + CC(=O)CC(C)C[O]; 3.602
- C-O: C[O] + [CH2]C(C)CC(C)=O; 3.762
- C-C: [CH2]OC + C[CH]CC(C)=O; 3.735
- C-C: COC[CH]CC(C)=O + [CH3]; 3.918
- C-C: C[CH]COC + [CH2]C(C)=O; 3.657
- C-C: [CH2]C(C)COC + C[C]=O; 3.659
- C-C: COCC(C)C[C]=O + [CH3]; 3.661
- C-H: [CH2]OCC(C)CC(C)=O + [H]; 4.169
- C-H: CO[CH]C(C)CC(C)=O + [H]; 4.152
- C-H: COC[C](C)CC(C)=O + [H]; 4.218
- C-H: [CH2]C(COC)CC(C)=O + [H]; 4.428
- C-H: COCC(C)[CH]C(C)=O + [H]; 4.016
- C-H: [CH2]C(=O)CC(C)COC + [H]; 4.184